Conformers (computed, gas phase, atoms numbered as in the SMILES, hydrogens last, ±0.1 kcal/mol)

CC(=O)N[C@H]1[C@@H]2COCS[C@]2(C=O)NC[C@@]1(Cl)S(N)(=O)=O:

conformer	shape	relative energy (kcal/mol)
1	C1-C2-N4-C5 -33°; C2-N4-C5-C6 148°; S10-C11-C12-O13 113°; C15-C16-S18-N19 -164°; C16-S18-N19-H36 -67°; hydrogen bond N4-H···O20 2.17 Å; hydrogen bond N19-H···O3 2.11 Å	0.00
2	C1-C2-N4-C5 -33°; C2-N4-C5-C6 147°; S10-C11-C12-O13 -115°; C15-C16-S18-N19 -164°; C16-S18-N19-H36 -66°; hydrogen bond N4-H···O21 2.15 Å; hydrogen bond N19-H···O3 2.11 Å	0.68
3	C1-C2-N4-C5 172°; C2-N4-C5-C6 138°; S10-C11-C12-O13 -107°; C15-C16-S18-N19 -179°; C16-S18-N19-H36 -65°; hydrogen bond N19-H···O3 1.89 Å	1.30
4	C1-C2-N4-C5 -167°; C2-N4-C5-C6 -51°; S10-C11-C12-O13 -113°; C15-C16-S18-N19 64°; C16-S18-N19-H36 91°; hydrogen bond N19-H···O3 1.89 Å	1.99
5	C1-C2-N4-C5 -167°; C2-N4-C5-C6 -50°; S10-C11-C12-O13 -107°; C15-C16-S18-N19 65°; C16-S18-N19-H36 92°; hydrogen bond N19-H···O3 1.92 Å	3.09

CS[C@H]1CC[C@@H](CCO)C1=O:

conformer	shape	relative energy (kcal/mol)
1	C1-S2-C3-C4 -173°; C5-C6-C7-C8 46°; C6-C7-C8-O9 62°; C7-C8-O9-H25 -78°	0.00
2	C1-S2-C3-C4 -180°; C5-C6-C7-C8 -67°; C6-C7-C8-O9 -59°; C7-C8-O9-H25 -63°	0.32
3	C1-S2-C3-C4 -180°; C5-C6-C7-C8 -75°; C6-C7-C8-O9 61°; C7-C8-O9-H25 65°	1.08
4	C1-S2-C3-C4 -179°; C5-C6-C7-C8 -68°; C6-C7-C8-O9 179°; C7-C8-O9-H25 58°	1.19
5	C1-S2-C3-C4 -170°; C5-C6-C7-C8 61°; C6-C7-C8-O9 62°; C7-C8-O9-H25 38°	1.44

CC(=O)N/C=C(/C)C(C)(C)C:

conformer	shape	relative energy (kcal/mol)
1	C1-C2-N4-C5 178°; C2-N4-C5-C6 -179°; C5-C6-C8-C9 -180°	0.00
2	C1-C2-N4-C5 0°; C2-N4-C5-C6 -180°; C5-C6-C8-C9 180°	1.30
3	C1-C2-N4-C5 1°; C2-N4-C5-C6 -176°; C5-C6-C8-C9 -19°	1.63

C=COC(=O)CC(C)C:

conformer	shape	relative energy (kcal/mol)
1	C1-C2-O3-C4 179°; C2-O3-C4-O5 1°; O3-C4-C6-C7 -163°; C4-C6-C7-C8 68°	0.00
2	C1-C2-O3-C4 178°; C2-O3-C4-O5 -2°; O3-C4-C6-C7 -67°; C4-C6-C7-C8 -59°	0.30
3	C1-C2-O3-C4 -176°; C2-O3-C4-O5 -1°; O3-C4-C6-C7 -95°; C4-C6-C7-C8 -63°	1.10
4	C1-C2-O3-C4 -180°; C2-O3-C4-O5 0°; O3-C4-C6-C7 180°; C4-C6-C7-C8 -63°	1.20

COc1ccccc1SC:

conformer	shape	relative energy (kcal/mol)
1	C1-O2-C3-C4 -3°; C7-C8-S9-C10 -120°	0.00
2	C1-O2-C3-C4 -87°; C7-C8-S9-C10 5°	1.37
3	C1-O2-C3-C4 -95°; C7-C8-S9-C10 -118°	1.71
4	C1-O2-C3-C4 -66°; C7-C8-S9-C10 80°	4.54

CSc1ccnc(-c2ccccc2)c1:

conformer	shape	relative energy (kcal/mol)
1	C1-S2-C3-C4 178°; N6-C7-C8-C9 -155°	0.00
2	C1-S2-C3-C4 -1°; N6-C7-C8-C9 -156°	0.09